Calculated bond strengths of O=C(O)c1ccc2ccnnc2c1CCO (gas phase, 298.15 K, ±0.6 kcal/mol):

| bond | radicals formed | bond dissociation enthalpy (kcal/mol) |
| --- | --- | --- |
| C-O | O=[C]c1ccc2ccnnc2c1CCO + [OH] | 107.8 |
| C-C | O=[C]O + OCCc1[c]ccc2ccnnc12 | 104.2 |
| C-C | O=C(O)c1[c]c2nnccc2cc1 + [CH2]CO | 107.3 |
| C-C | [CH2]c1c(C(=O)O)ccc2ccnnc12 + [CH2]O | 74.7 |
| C-O | [CH2]Cc1c(C(=O)O)ccc2ccnnc12 + [OH] | 97.0 |
| O-H | [O]C(=O)c1ccc2ccnnc2c1CCO + [H] | 109.2 |
| C-H | O=C(O)c1[c]cc2ccnnc2c1CCO + [H] | 113.6 |
| C-H | O=C(O)c1c[c]c2ccnnc2c1CCO + [H] | 113.6 |
| C-H | O=C(O)c1ccc2[c]cnnc2c1CCO + [H] | 111.7 |
| C-H | O=C(O)c1ccc2c[c]nnc2c1CCO + [H] | 110.8 |
| C-H | O=C(O)c1ccc2ccnnc2c1[CH]CO + [H] | 89.5 |
| C-H | O=C(O)c1ccc2ccnnc2c1C[CH]O + [H] | 93.7 |
| O-H | [O]CCc1c(C(=O)O)ccc2ccnnc12 + [H] | 105.8 |